Fish of single atoms of C, C15, computed:

Start (Å):
C (3.80, -0.00, -0.06); C (2.56, 0.51, -0.02); C (1.38, 1.22, 0.04); C (0.25, 1.90, 0.06); C (-0.78, 1.18, 0.00); C (-1.75, 0.37, 0.12); C (-2.84, -0.65, 0.02); C (-3.73, -1.34, 0.10); C (-3.68, 0.08, 0.01); C (-3.75, 1.24, -0.02); C (-2.82, 0.57, 0.04); C (-0.90, -1.15, -0.06); C (0.16, -1.77, 0.08); C (1.46, -1.20, 0.07); C (2.53, -0.57, 0.13)

Relaxed: C15
Energy released: 3939 kJ/mol, ±2%

Relaxed positions (Å):
C (3.16, -0.28, 0.05); C (3.03, 1.07, 0.03); C (2.10, 1.89, 0.02); C (0.75, 1.95, 0.02); C (-0.41, 1.56, 0.03); C (-1.47, 0.65, 0.03); C (-2.66, -1.28, 0.04); C (-3.90, -1.80, 0.03); C (-3.73, -0.29, 0.01); C (-4.20, 1.15, -0.01); C (-2.88, 0.88, 0.01); C (-1.32, -0.77, 0.05); C (-0.11, -1.45, 0.06); C (1.11, -1.60, 0.07); C (2.42, -1.27, 0.06)

---

Fish of single atoms of O and Si, Si7O8:

Start (Å):
O 5.40 -0.02 0.04
Si 3.69 0.93 0.05
O 2.01 1.67 -0.02
Si 0.26 2.65 0.01
O -1.18 1.64 0.01
Si -2.44 0.38 0.00
O -4.01 -0.89 0.01
Si -5.24 -1.90 0.02
O -5.39 -0.11 0.03
Si -5.33 1.99 -0.02
O -4.04 0.88 -0.04
Si -1.11 -1.62 0.07
O 0.24 -2.58 0.06
Si 1.99 -1.72 0.01
O 3.61 -0.74 0.08

Relaxed: Si7O8
Energy released: 660 kcal/mol, ±2%

Relaxed positions (Å):
O -0.72 0.93 -1.94
Si 0.25 0.54 -0.74
O 1.25 1.74 -0.20
Si 1.05 2.67 1.17
O -0.39 2.06 1.80
Si -1.29 1.00 0.94
O -2.33 -2.15 0.72
Si -3.21 -2.05 -0.76
O -2.65 -0.67 -1.36
Si -2.49 1.03 -1.72
O -2.52 1.49 0.07
Si -1.25 -1.23 1.44
O 0.23 -1.89 1.41
Si 1.43 -2.08 0.24
O 1.10 -0.85 -0.79

---

Table of single atoms of Cl and Na, Na18Cl4:

Start (Å):
Na (-5.04, -3.25, -0.19); Na (-2.51, -3.41, 0.07); Na (-0.32, -3.27, 0.10); Na (2.22, -3.33, -0.09); Na (4.53, -3.31, -0.01); Na (5.06, -1.39, -0.16); Na (5.00, 0.89, 0.14); Na (5.09, 3.45, -0.06); Na (2.66, 3.31, -0.09); Na (0.24, 3.36, 0.03); Na (-2.21, 3.36, -0.02); Na (-4.48, 3.39, 0.01); Na (-5.03, 1.40, -0.04); Na (-5.13, -0.91, -0.04); Cl (-5.07, -3.41, -2.53); Cl (-5.07, -3.36, -4.90); Na (-5.00, 3.46, -2.56); Na (-5.02, 3.39, -5.04); Cl (5.01, -3.39, -2.56); Cl (4.97, -3.32, -4.96); Na (5.03, 3.30, -2.41); Na (5.05, 3.35, -5.01)

Relaxed: Na18Cl4
Energy released: 26.9 eV, ±2%

Heated to 2200 K, 1.5 ps at each temperature: Na9Cl3, Na5Cl and 2 Na2

---

Table of single atoms of O, O22:

Start (Å):
O -2.65 -1.90 0.02
O -1.54 -1.77 -0.04
O -0.16 -1.83 -0.05
O 1.26 -1.74 -0.06
O 2.35 -1.94 0.05
O 2.59 -0.74 0.05
O 2.68 0.42 0.11
O 2.71 1.77 -0.06
O 1.38 1.87 0.08
O 0.12 1.82 -0.06
O -1.12 1.85 0.06
O -2.28 1.84 -0.06
O -2.61 0.72 0.01
O -2.74 -0.56 0.00
O -2.69 -1.75 -1.33
O -2.75 -1.79 -2.70
O -2.66 1.71 -1.39
O -2.74 1.77 -2.69
O 2.67 -1.77 -1.35
O 2.62 -1.87 -2.60
O 2.60 1.78 -1.34
O 2.70 1.80 -2.67

Relaxed: 2 O3 and 8 O2 (oxygen)
Energy released: 77.8 eV, ±2%